**Calculated reaction enthalpies from bond strengths (isolated molecules, 298.15 K, bond dissociation enthalpies in kJ/mol, from a machine-learned potential, ±2 kJ/mol)**

CC(C)(C)c1cncc(F)c1 + F -> Fc1cncc(F)c1 + CC(C)C
Broken: C-C in CC(C)(C)c1cncc(F)c1 415, F-H in F 570
Formed: C-F in Fc1cncc(F)c1 522, C-H in CC(C)C 405
ΔH = 985 - 927 = 58 kJ/mol

CC(CCc1ccccc1)CCc1ccccc1 + OO -> CC(O)CCc1ccccc1 + OCCc1ccccc1
Broken: C-C in CC(CCc1ccccc1)CCc1ccccc1 371, O-O in OO 210
Formed: C-O in CC(O)CCc1ccccc1 403, C-O in OCCc1ccccc1 400
ΔH = 581 - 803 = -222 kJ/mol

CC(C)(C)Cc1ncn[nH]1 + ClCl -> CC(C)(C)Cl + ClCc1ncn[nH]1
Broken: C-C in CC(C)(C)Cc1ncn[nH]1 326, Cl-Cl in ClCl 242
Formed: C-Cl in CC(C)(C)Cl 357, C-Cl in ClCc1ncn[nH]1 304
ΔH = 568 - 661 = -93 kJ/mol